Relaxed molecules: calculated positions (Å); atoms in the order of the SMILES, hydrogens last

19
C6H11NO
C -1.114 -1.052 1.647
N 0.274 -0.624 1.541
C 0.562 0.322 0.734
C 1.986 0.768 0.621
C -0.437 1.039 -0.148
C -0.620 0.396 -1.502
C -0.264 -0.990 -1.796
O 0.564 0.093 -2.239
H -1.155 -1.948 2.259
H -1.564 -1.275 0.678
H -1.722 -0.286 2.134
H 2.077 1.814 0.923
H 2.312 0.702 -0.417
H 2.621 0.154 1.253
H -0.103 2.066 -0.310
H -1.412 1.088 0.338
H -1.397 0.850 -2.110
H 0.175 -1.600 -1.017
H -0.783 -1.517 -2.587

Bonds of each atom but hydrogen, with their lengths:
C1: N2 1.456, H9 1.086, H10 1.091, H11 1.093
N2: C1 1.456, C3 1.276
C3: N2 1.276, C4 1.496, C5 1.513
C4: C3 1.496, H12 1.093, H13 1.090, H14 1.086
C5: C3 1.513, C6 1.510, H15 1.092, H16 1.091
C6: C5 1.510, C7 1.461, O8 1.427, H17 1.086
C7: C6 1.461, O8 1.433, H18 1.082, H19 1.083
O8: C6 1.427, C7 1.433

Double bond: N2=C3

N2=C3 Z: C1 and C5 on the same side

SMILES: C/N=C(/C)C[C@@H]1CO1


19
C7H10NP
C 3.959 -2.417 -0.678
C 2.796 -2.717 -0.537
N 1.544 -3.181 -0.392
C 0.568 -2.358 -0.218
C 0.656 -0.909 -0.152
C -0.437 -0.150 0.037
P -0.370 1.663 0.136
C -1.314 1.874 1.701
C -1.724 2.046 -1.050
H 4.977 -2.147 -0.801
H -0.416 -2.803 -0.110
H 1.636 -0.458 -0.257
H -1.404 -0.644 0.137
H -1.546 2.932 1.833
H -2.246 1.306 1.695
H -0.703 1.553 2.542
H -1.390 1.840 -2.065
H -1.964 3.107 -0.979
H -2.624 1.466 -0.843

Bonds of each atom but hydrogen, with their lengths:
C1: C2 1.209, H10 1.060
C2: C1 1.209, N3 1.343
N3: C2 1.343, C4 1.288
C4: N3 1.288, C5 1.453, H11 1.085
C5: C4 1.453, C6 1.344, H12 1.084
C6: C5 1.344, P7 1.817, H13 1.090
P7: C6 1.817, C8 1.840, C9 1.840
C8: P7 1.840, H14 1.091, H15 1.091, H16 1.088
C9: P7 1.840, H17 1.088, H18 1.090, H19 1.091

Double bonds: N3=C4, C5=C6
Triple bond: C1#C2

N3=C4 Z: C2 and C5 on the same side
C5=C6 E: C4 and P7 on opposite sides

SMILES: C#C/N=C\C=C\P(C)C